Bond lengths and angles, calculated (gas phase, atoms numbered as in the SMILES, hydrogens last)

Cc1cccc([C@@H](C[C@H](C)c2ccncc2)O[Si](C)(C)C)c1:

bond: length (Å)
C1-C2: 1.503
C2:C3: 1.397
C3:C4: 1.388
C4:C5: 1.392
C5:C6: 1.390
C6-C7: 1.509
C7-C8: 1.522
C8-C9: 1.531
C9-C10: 1.527
C9-C11: 1.508
C11:C12: 1.395
C12:C13: 1.388
C13:N14: 1.337
N14:C15: 1.334
C15:C16: 1.391
C7-O17: 1.420
O17-Si18: 1.656
Si18-C19: 1.858
Si18-C20: 1.863
Si18-C21: 1.863
C6:C22: 1.395
C22:C2: 1.391
C16:C11: 1.391

angle: value (degrees)
C1-C2-C3: 120.6
C1-C2-C22: 120.8
C3-C2-C22: 118.5
C2-C3-C4: 120.7
C3-C4-C5: 120.1
C4-C5-C6: 120.1
C5-C6-C7: 120.5
C5-C6-C22: 119.3
C7-C6-C22: 120.2
C6-C7-C8: 111.4
C6-C7-O17: 111.7
C8-C7-O17: 107.7
C7-C8-C9: 113.4
C8-C9-C10: 110.5

Cc1cccc([C@@H](Cc2ccncc2)C(C)(C)C)c1:

bond: length (Å)
C1-C2: 1.503
C2:C3: 1.393
C3:C4: 1.390
C4:C5: 1.390
C5:C6: 1.397
C6-C7: 1.514
C7-C8: 1.541
C8-C9: 1.502
C9:C10: 1.391
C10:C11: 1.390
C11:N12: 1.335
N12:C13: 1.336
C13:C14: 1.388
C7-C15: 1.556
C15-C16: 1.529
C15-C17: 1.531
C15-C18: 1.527
C6:C19: 1.394
C19:C2: 1.394
C14:C9: 1.393

angle: value (degrees)
C1-C2-C3: 121.0
C1-C2-C19: 120.6
C3-C2-C19: 118.4
C2-C3-C4: 120.3
C3-C4-C5: 120.4
C4-C5-C6: 120.5
C5-C6-C7: 122.4
C5-C6-C19: 118.1
C7-C6-C19: 119.5
C6-C7-C8: 110.6
C6-C7-C15: 114.1
C8-C7-C15: 113.8
C7-C8-C9: 111.0
C8-C9-C10: 122.4

Cc1cccc([C@@H](N)S(N)(=O)=O)c1:

bond: length (Å)
C1-C2: 1.503
C2:C3: 1.394
C3:C4: 1.391
C4:C5: 1.388
C5:C6: 1.394
C6-C7: 1.504
C7-N8: 1.450
C7-S9: 1.809
S9-N10: 1.631
S9=O11: 1.425
S9=O12: 1.429
C6:C13: 1.394
C13:C2: 1.395

angle: value (degrees)
C1-C2-C3: 120.9
C1-C2-C13: 120.6
C3-C2-C13: 118.5
C2-C3-C4: 120.7
C3-C4-C5: 120.3
C4-C5-C6: 119.8
C5-C6-C7: 119.5
C5-C6-C13: 119.5
C7-C6-C13: 121.0
C6-C7-N8: 112.8
C6-C7-S9: 111.0
N8-C7-S9: 106.0
C7-S9-N10: 106.5
C7-S9-O11: 107.9

Cc1cccc(C)c1[Si](C)(C)CNCc1ncn[nH]1:

bond: length (Å)
C1-C2: 1.508
C2:C3: 1.396
C3:C4: 1.386
C4:C5: 1.386
C5:C6: 1.397
C6-C7: 1.508
C6:C8: 1.417
C8-Si9: 1.906
Si9-C10: 1.878
Si9-C11: 1.870
Si9-C12: 1.892
C12-N13: 1.470
N13-C14: 1.457
C14-C15: 1.498
C15:N16: 1.323
N16:C17: 1.359
C17:N18: 1.321
N18:N19: 1.352
C8:C2: 1.416
N19:C15: 1.342

angle: value (degrees)
C1-C2-C3: 116.5
C1-C2-C8: 123.1
C3-C2-C8: 120.4
C2-C3-C4: 121.3
C3-C4-C5: 119.1
C4-C5-C6: 121.1
C5-C6-C7: 116.4
C5-C6-C8: 120.5
C7-C6-C8: 123.1
C6-C8-Si9: 118.8
C6-C8-C2: 117.7
Si9-C8-C2: 123.4
C8-Si9-C10: 111.1
C8-Si9-C11: 115.7

Cc1cccc(/C=C/c2cc3cccnc3[nH]2)c1:

bond: length (Å)
C1-C2: 1.503
C2:C3: 1.399
C3:C4: 1.387
C4:C5: 1.390
C5:C6: 1.396
C6-C7: 1.462
C7=C8: 1.345
C8-C9: 1.442
C9:C10: 1.377
C10:C11: 1.427
C11:C12: 1.395
C12:C13: 1.386
C13:C14: 1.401
C14:N15: 1.335
N15:C16: 1.326
C16:N17: 1.368
C6:C18: 1.402
C18:C2: 1.388
N17:C9: 1.382
C16:C11: 1.416

angle: value (degrees)
C1-C2-C3: 120.3
C1-C2-C18: 120.9
C3-C2-C18: 118.8
C2-C3-C4: 120.5
C3-C4-C5: 120.1
C4-C5-C6: 120.6
C5-C6-C7: 118.7
C5-C6-C18: 118.3
C7-C6-C18: 123.0
C6-C7-C8: 126.5
C7-C8-C9: 125.4
C8-C9-C10: 127.6
C8-C9-N17: 123.5
C10-C9-N17: 108.8